Proton affinities of C#CCc1cccc(OP(=O)(OC)OC)c1, calculated (isolated molecules, 298.15 K, from a machine-learned potential, ±3 kJ/mol):

ion formed	atom	proton affinity (kJ/mol)
C#CCc1cccc(OP(=[OH+])(OC)OC)c1	O	897.2
C#CCc1cccc(OP(=O)(OC)[OH+]C)c1	O	777.3
C#CCc1cccc([OH+]P(=O)(OC)OC)c1	O	774.9